# Reaction thermochemistry, calculated (isolated molecules, 298.15 K, machine-learned potential, ±0.6 kcal/mol)

reaction: type; ΔH (kcal/mol); Gibbs energy of reaction (kcal/mol)
C1Cc2nonc2C1 + chlorine, ClCl → ClC1CCc2nonc21 + hydrogen chloride, Cl: chlorination of a saturated carbon; -27.1; -26.6
C1Cc2nonc2C1 + chlorine, ClCl → ClC1Cc2nonc2C1 + hydrogen chloride, Cl: chlorination of a saturated carbon; -28.7; -28.2
C1Cc2nsnc2S1 + chlorine, ClCl → ClC1Cc2nsnc2S1 + hydrogen chloride, Cl: chlorination of a saturated carbon; -27.7; -27.1
C1Cc2nsnc2S1 + hydrogen peroxide, OO → O=S1CCc2nsnc21 + water, O: oxidation of the sulfur atom with hydrogen peroxide; -44.5; -43.3
C1Cc2nsnc2S1 + chlorine, ClCl → ClC1CSc2nsnc21 + hydrogen chloride, Cl: chlorination of a saturated carbon; -26.9; -26.4
C1Cc2snnc2CN1 + chlorine, ClCl → ClC1Cc2snnc2CN1 + hydrogen chloride, Cl: chlorination of a saturated carbon; -34.9; -34.4
C1Cc2snnc2CN1 + chlorine, ClCl → ClC1CNCc2nnsc21 + hydrogen chloride, Cl: chlorination of a saturated carbon; -29.1; -28.7
C1NC2CCC2CO1 + chlorine, ClCl → ClC1CC2NCOCC12 + hydrogen chloride, Cl: chlorination of a saturated carbon; -31.9; -31.6
C1NC2CCC2CO1 + chlorine, ClCl → ClC1NC2CCC2CO1 + hydrogen chloride, Cl: chlorination of a saturated carbon; -35.5; -35.1
C1NC2CCC2CO1 + hydrogen, [H][H] → C1CCNCOCC1: opening of the four-membered ring with hydrogen; -27.6; -19.6
C1NC2CCC2CO1 + hydrogen, [H][H] → CCC1CNCOC1: opening of the four-membered ring with hydrogen; -33.8; -26.7
C1NC2CCC2CS1 + hydrogen peroxide, OO → O=S1CNC2CCC2C1 + water, O: oxidation of the sulfur atom with hydrogen peroxide; -52.6; -51.3
C1NC2CCC2CS1 + hydrogen, [H][H] → CC1CSCNC1C: opening of the four-membered ring with hydrogen; -35.4; -28.1
C1NC2CCC2CS1 + chlorine, ClCl → ClC1CC2CSCNC12 + hydrogen chloride, Cl: chlorination of a saturated carbon; -28.7; -28.2
C1NC2CCC2CS1 + chlorine, ClCl → ClC1NC2CCC2CS1 + hydrogen chloride, Cl: chlorination of a saturated carbon; -30.7; -30.3
C1NC2CCC2O1 + hydrogen, [H][H] → C1CCOCNC1: opening of the four-membered ring with hydrogen; -28.9; -20.6
C1NC2CCC2O1 + chlorine, ClCl → ClC12CCC1NCO2 + hydrogen chloride, Cl: chlorination of a saturated carbon; -33.5; -33.2
C1NC2CCC2O1 + hydrogen, [H][H] → CC1NCOC1C: opening of the four-membered ring with hydrogen; -35.1; -28.3
C1NC2CCC2O1 + chlorine, ClCl → ClC12CCC1OCN2 + hydrogen chloride, Cl: chlorination of a saturated carbon; -31.4; -30.9
C1NC2CCOC2N1 + chlorine, ClCl → ClC12CCOC1NCN2 + hydrogen chloride, Cl: chlorination of a saturated carbon; -33.2; -32.8
C1NC2CCOC2N1 + chlorine, ClCl → ClC1CC2NCNC2O1 + hydrogen chloride, Cl: chlorination of a saturated carbon; -34.4; -34.0